# Calculated deprotonation enthalpies of CSCC(=O)OC(C)C[N+](=O)[O-] (gas phase, 298.15 K, ±0.02 eV)

ion formed: atom, deprotonation enthalpy (eV)
CSCC(=O)OC(C)[CH-][N+](=O)[O-]: C, 14.933
CS[CH-]C(=O)OC(C)C[N+](=O)[O-]: C, 15.148